Calculated geometry of COCC[C@H](CC#N)C(=O)O, C7H11NO3 (isolated molecules, Å, at the energy minimum):

Rotational constants (GHz): 1.259, 0.821, 0.534

22
COCC[C@H](CC#N)C(=O)O
O 1.503 2.843 0.440
C 2.287 -0.988 1.814
H -0.217 -0.674 1.824
H -2.957 -1.264 -1.941
H 1.215 -0.058 -0.462
C 2.050 0.410 1.456
H 2.966 0.845 1.065
H -0.611 1.418 -1.160
H -0.514 -1.766 -0.336
O -0.124 2.233 -0.929
H -1.345 -1.697 -2.558
C 0.925 0.515 0.424
C 0.807 1.973 -0.010
H -2.078 -1.279 0.347
C -0.411 -0.047 0.953
H 1.790 0.971 2.353
H -2.133 -0.196 -3.098
C -1.991 -0.869 -2.259
H -1.063 0.764 1.281
O -1.392 -0.123 -1.216
N 2.427 -2.107 2.071
C -1.134 -0.905 -0.061